Bond dissociation enthalpies of C[Si](C)(C)OC=CC1CO1 (calculated, gas phase, 298.15 K, ±0.5 kcal/mol)

bond: radicals formed, bond dissociation enthalpy (kcal/mol)
C-O: C[Si](C)(C)[O] + [CH]=CC1CO1, 111.7
C-H: C[Si](C)(C)OC=[C]C1CO1 + [H] (hydrogen atom), 111.6
C-C: [CH]=CO[Si](C)(C)C + [CH]1CO1, 109.0
C-H: C[Si](C)(C)O[C]=CC1CO1 + [H] (hydrogen atom), 106.6
C-H: C[Si](C)(C)OC=CC1[CH]O1 + [H] (hydrogen atom), 102.9
C-H: [CH2][Si](C)(C)OC=CC1CO1 + [H] (hydrogen atom), 101.4
O-Si: C[Si](C)C + [O]C=CC1CO1, 98.0
C-Si: [CH3] (methyl radical) + C[Si](C)OC=CC1CO1, 94.6
C-H: C[Si](C)(C)OC=C[C]1CO1 + [H] (hydrogen atom), 94.5